Computed bond dissociation enthalpies (isolated molecules, 298.15 K, some bonds left out, machine-learned potential, ±0.02 eV):

**SC1CCCC(Cl)O1**

| bond | radicals formed | bond dissociation enthalpy (eV) |
| --- | --- | --- |
| C-S | sulfanyl radical, [SH] + ClC1CCC[CH]O1 | 3.171 |
| C-Cl | SC1CCC[CH]O1 + chlorine atom, [Cl] | 3.679 |
| S-H | [S]C1CCCC(Cl)O1 + hydrogen atom, [H] | 3.804 |
| C-H | S[C]1CCCC(Cl)O1 + hydrogen atom, [H] | 4.050 |
| C-H | SC1[CH]CCC(Cl)O1 + hydrogen atom, [H] | 4.367 |
| C-H | SC1C[CH]CC(Cl)O1 + hydrogen atom, [H] | 4.325 |
| C-H | SC1CCC[C](Cl)O1 + hydrogen atom, [H] | 4.201 |

**SC1CCCC(S)O1**

| bond | radicals formed | bond dissociation enthalpy (eV) |
| --- | --- | --- |
| C-S | sulfanyl radical, [SH] + SC1CCC[CH]O1 | 3.158 |
| S-H | [S]C1CCCC(S)O1 + hydrogen atom, [H] | 3.760 |
| C-H | S[C]1CCCC(S)O1 + hydrogen atom, [H] | 4.044 |
| C-H | SC1[CH]CCC(S)O1 + hydrogen atom, [H] | 4.316 |
| C-H | SC1C[CH]CC(S)O1 + hydrogen atom, [H] | 4.295 |

**SC1CCCC(c2ccccc2)O1**

| bond | radicals formed | bond dissociation enthalpy (eV) |
| --- | --- | --- |
| C-S | sulfanyl radical, [SH] + [CH]1CCCC(c2ccccc2)O1 | 3.162 |
| C-C | SC1CCC[CH]O1 + phenyl radical, [c]1ccccc1 | 4.389 |
| S-H | [S]C1CCCC(c2ccccc2)O1 + hydrogen atom, [H] | 3.800 |
| C-H | S[C]1CCCC(c2ccccc2)O1 + hydrogen atom, [H] | 4.024 |
| C-H | SC1[CH]CCC(c2ccccc2)O1 + hydrogen atom, [H] | 4.288 |
| C-H | SC1C[CH]CC(c2ccccc2)O1 + hydrogen atom, [H] | 4.296 |
| C-H | SC1CC[CH]C(c2ccccc2)O1 + hydrogen atom, [H] | 4.369 |
| C-H | SC1CCC[C](c2ccccc2)O1 + hydrogen atom, [H] | 3.739 |
| C-H | SC1CCCC(c2[c]cccc2)O1 + hydrogen atom, [H] | 4.897 |
| C-H | SC1CCCC(c2c[c]ccc2)O1 + hydrogen atom, [H] | 4.875 |
| C-H | SC1CCCC(c2cc[c]cc2)O1 + hydrogen atom, [H] | 4.893 |